# Calculated bonds broken and formed (gas phase, 298.15 K, bond dissociation enthalpies in kJ/mol, from a machine-learned potential, ±1.9 kJ/mol)

C=C(C)N(C#N)C(=O)O + [H][H] → C#N + C=C(C)NC(=O)O: ΔH -84.6 kJ/mol
  broken: C-N in C=C(C)N(C#N)C(=O)O 414.6, H-H in [H][H] 435.4
  formed: C-H in C#N 528.3, N-H in C=C(C)NC(=O)O 406.3

NC(=O)CC=CF + [H][H] → CC=CF + NC=O: ΔH -20.4 kJ/mol
  broken: C-C in NC(=O)CC=CF 303.0, H-H in [H][H] 435.4
  formed: C-H in CC=CF 366.2, C-H in NC=O 392.6